Enthalpies of isomers (calculated, isolated molecules, 298.15 K):

**C9H8N4O3 (±3 kJ/mol)**

| isomer | enthalpy above the lowest of these (kJ/mol) |
| --- | --- |
| O=C(O)c1cnccc1OCn1cnnc1 | 24 |
| COC(=O)ONc1ccc2ncncc2n1 | 68 |
| O=C(Nc1ccc(O)nc1)Nc1ccon1 | 0 |
| O=[N+]([O-])[C@H](Nc1ccccc1)c1nnco1 | 304 |
| O=C(Cc1onc2c1CCC2)c1nnno1 | 333 |
| CC(=O)Nc1nnncc1Oc1ccco1 | 200 |
| COC(=O)c1ccnc(Oc2nnc[nH]2)c1 | 11 |
| CCOc1ncc2c([N+](=O)[O-])nccc2n1 | 222 |
| CC(=O)c1c(NO)ncc2nnc(O)cc12 | 169 |
| c1onnc1Oc1cnc2c(n1)OCCC2 | 186 |
| C[C@](C(=O)O)(c1cccnc1)c1nnno1 | 118 |
| N#CCNC(=O)Nc1ccc([N+](=O)[O-])cc1 | 175 |

**C13H27N3Si (±1.1 kJ/mol)**

| isomer | enthalpy above the lowest of these (kJ/mol) |
| --- | --- |
| C[Si](C)(C)[C@H]1C[C@H]2NNC[C@@H]2N[C@H]2CCC[C@@H]12 | 21 |
| C[Si](C)(C)[C@H]1C[C@H]2NNC[C@H]2N[C@@H]2CCC[C@@H]21 | 18 |
| C[Si](C)(C)[C@H]1C[C@H]2NNC[C@H]2N[C@@H]2CCC[C@H]21 | 14 |
| C[Si](C)(C)[C@H]1C[C@H]2NNC[C@H]2N[C@H]2CCC[C@H]12 | 0 |

**C7H10O3S (±0.9 kJ/mol)**

| isomer | enthalpy above the lowest of these (kJ/mol) |
| --- | --- |
| C#C[C@H](O)CC(=O)C[S@@](C)=O | 1 |
| C#C[C@H](O)CC(=O)C[S@](C)=O | 0 |

**C4H8BNO3 (±0.8 kJ/mol)**

| isomer | enthalpy above the lowest of these (kJ/mol) |
| --- | --- |
| NC(=O)/C=C/CB(O)O | 17 |
| NC(=O)/C=C\CB(O)O | 0 |

**C6H8O3S2 (±0.9 kJ/mol)**

| isomer | enthalpy above the lowest of these (kJ/mol) |
| --- | --- |
| C=C/C=C(\C(=O)S)S(C)(=O)=O | 0 |
| C=C/C=C(/C(=O)S)S(C)(=O)=O | 4 |

**C8H13NO2 (±0.9 kJ/mol)**

| isomer | enthalpy above the lowest of these (kJ/mol) |
| --- | --- |
| C#CC/N=C(/CCCO)OC | 17 |
| C#CC/N=C(\CCCO)OC | 0 |